A relaxed molecule: calculated positions (Å); atoms in the order of the SMILES, hydrogens last

CC(=O)N[C@@H]1CN1c1ccc(C(F)(F)F)cc1

atom x y z
C1 1.259 -4.280 2.560
C2 0.258 -3.213 2.202
O3 -0.674 -2.916 2.927
N4 0.471 -2.574 1.017
C5 -0.394 -1.534 0.578
C6 -1.307 -1.704 -0.581
N7 -0.045 -0.967 -0.699
C8 -0.081 0.432 -0.854
C9 -0.819 1.005 -1.887
C10 -0.804 2.380 -2.073
C11 -0.050 3.188 -1.230
C12 -0.086 4.676 -1.385
F13 -1.053 5.231 -0.638
F14 -0.320 5.044 -2.650
F15 1.064 5.247 -1.009
C16 0.692 2.618 -0.199
C17 0.680 1.245 -0.013
H18 1.851 -3.928 3.402
H19 0.719 -5.167 2.877
H20 1.925 -4.532 1.738
H21 1.224 -2.841 0.409
H22 -0.714 -0.873 1.372
H23 -1.336 -2.652 -1.099
H24 -2.220 -1.122 -0.581
H25 -1.399 0.371 -2.544
H26 -1.376 2.823 -2.875
H27 1.281 3.247 0.453
H28 1.259 0.796 0.782

Double bond: C2=O3
Aromatic bonds: C8:C9, C8:C17, C9:C10, C10:C11, C11:C16, C16:C17